A distorted molecule: computed positions (pm) and forces (nN, ±0.014); atoms in the order of the SMILES, hydrogens last

**C/C=C(\C1CC1)C(C)(C)C**

Energy above the relaxed shape: 45 zJ

28
positions, forces
C -233.3 -174.2 -31.8 0.713 1.508 -7.439
C -142.9 -84.3 39.9 0.470 0.468 1.978
C -37.2 -12.8 -1.7 -0.104 -0.130 -0.193
C 11.0 -18.1 -143.2 0.021 -0.027 -0.016
C 16.9 -146.0 -222.2 -0.008 -0.019 -0.008
C 144.2 -80.2 -179.2 -0.007 -0.020 -0.010
C 34.2 85.9 91.1 -0.062 0.022 0.051
C 33.0 224.7 25.9 0.068 0.048 0.000
C -33.7 97.7 227.5 -0.010 -0.018 -0.019
C 180.1 45.2 115.5 -0.017 -0.007 0.003
H -226.3 -150.2 -148.5 -0.278 -0.821 3.662
H -336.0 -157.5 -10.9 -1.330 0.083 1.028
H -210.0 -277.9 -27.9 0.268 -1.448 0.760
H -171.3 -77.2 144.1 0.316 0.353 0.228
H -13.0 69.7 -202.0 -0.004 -0.002 0.013
H -9.9 -237.2 -171.3 -0.002 0.013 -0.013
H -10.8 -142.2 -326.5 0.001 -0.003 0.017
H 204.9 -30.6 -253.4 0.010 0.020 -0.004
H 199.3 -128.9 -100.3 0.002 0.001 0.002
H 80.3 297.4 92.2 -0.019 -0.039 -0.027
H -69.1 257.7 6.4 -0.028 0.007 -0.002
H 87.9 225.1 -68.3 -0.019 -0.009 0.015
H -137.8 128.3 218.1 -0.002 0.004 -0.002
H -30.1 3.7 282.6 -0.003 0.003 -0.005
H 18.4 172.8 286.8 0.021 0.021 0.010
H 239.1 50.5 24.3 0.010 -0.006 -0.007
H 225.1 112.9 188.4 -0.017 -0.010 -0.018
H 186.2 -56.3 155.1 0.005 0.008 0.001